Effects of one substituent (calculated, gas phase, 298.15 K, machine-learned potential, ±2 kJ/mol)

**Bond dissociation enthalpy**

substituent: molecule; product; bond dissociation enthalpy (kJ/mol)
H: CC(=O)OCBr; CC([O])=O + [CH2]Br; 353.3
methoxycarbonyl: COC(=O)CC(=O)OCBr; COC(=O)CC([O])=O + [CH2]Br; 367.4
nitro: O=C(C[N+](=O)[O-])OCBr; [O]C(=O)C[N+](=O)[O-] + [CH2]Br; 372.6
ethynyl: C#CCC(=O)OCBr; C#CCC([O])=O + [CH2]Br; 361.8
cyclopropyl: O=C(CC1CC1)OCBr; [O]C(=O)CC1CC1 + [CH2]Br; 362.1
cyano: N#CCC(=O)OCBr; N#CCC([O])=O + [CH2]Br; 368.4
hydroxy: O=C(CO)OCBr; [O]C(=O)CO + [CH2]Br; 373.2
methylthio: CSCC(=O)OCBr; CSCC([O])=O + [CH2]Br; 351.7
formyl: O=CCC(=O)OCBr; [O]C(=O)CC=O + [CH2]Br; 367.8
carboxy: O=C(O)CC(=O)OCBr; [O]C(=O)CC(=O)O + [CH2]Br; 368.7
ethyl: CCCC(=O)OCBr; CCCC([O])=O + [CH2]Br; 363.0
bromo: O=C(CBr)OCBr; [O]C(=O)CBr + [CH2]Br; 363.1
isopropyl: CC(C)CC(=O)OCBr; CC(C)CC([O])=O + [CH2]Br; 363.0
benzyl: O=C(CCc1ccccc1)OCBr; [O]C(=O)CCc1ccccc1 + [CH2]Br; 364.8
acetamido: CC(=O)NCC(=O)OCBr; CC(=O)NCC([O])=O + [CH2]Br; 369.5
fluoro: O=C(CF)OCBr; [O]C(=O)CF + [CH2]Br; 366.5
trimethylsilyl: C[Si](C)(C)CC(=O)OCBr; C[Si](C)(C)CC([O])=O + [CH2]Br; 363.0
vinyl: C=CCC(=O)OCBr; C=CCC([O])=O + [CH2]Br; 356.0
carbamoyl: NC(=O)CC(=O)OCBr; NC(=O)CC([O])=O + [CH2]Br; 369.9
tert-butyl: CC(C)(C)CC(=O)OCBr; CC(C)(C)CC([O])=O + [CH2]Br; 362.2
aminomethyl: NCCC(=O)OCBr; NCCC([O])=O + [CH2]Br; 366.0
hydroxymethyl: O=C(CCO)OCBr; [O]C(=O)CCO + [CH2]Br; 369.0
methoxy: COCC(=O)OCBr; COCC([O])=O + [CH2]Br; 363.7
4-pyridyl: O=C(Cc1ccncc1)OCBr; [O]C(=O)Cc1ccncc1 + [CH2]Br; 363.9
methyl: CCC(=O)OCBr; CCC([O])=O + [CH2]Br; 355.2
methoxymethyl: COCCC(=O)OCBr; COCCC([O])=O + [CH2]Br; 364.4
methylsulfonyl: CS(=O)(=O)CC(=O)OCBr; CS(=O)(=O)CC([O])=O + [CH2]Br; 372.2
acetoxy: CC(=O)OCC(=O)OCBr; CC(=O)OCC([O])=O + [CH2]Br; 370.5
acetyl: CC(=O)CC(=O)OCBr; CC(=O)CC([O])=O + [CH2]Br; 367.1
trifluoromethyl: O=C(CC(F)(F)F)OCBr; [O]C(=O)CC(F)(F)F + [CH2]Br; 367.1
mercapto: O=C(CS)OCBr; [O]C(=O)CS + [CH2]Br; 361.9
chloro: O=C(CCl)OCBr; [O]C(=O)CCl + [CH2]Br; 362.2
phenyl: O=C(Cc1ccccc1)OCBr; [O]C(=O)Cc1ccccc1 + [CH2]Br; 362.7
methylsulfinyl: CS(=O)CC(=O)OCBr; CS(=O)CC([O])=O + [CH2]Br; 369.4

substituent: molecule; product; bond dissociation enthalpy (kJ/mol)
tert-butyl: CC(C)(C)c1csc(N)n1; CC(C)(C)c1[c]sc(N)n1 + [H]; 494.5
ethynyl: C#Cc1csc(N)n1; C#Cc1[c]sc(N)n1 + [H]; 499.6
methoxy: COc1csc(N)n1; COc1[c]sc(N)n1 + [H]; 474.4
cyclopropyl: Nc1nc(C2CC2)cs1; Nc1nc(C2CC2)[c]s1 + [H]; 495.1
acetoxy: CC(=O)Oc1csc(N)n1; CC(=O)Oc1[c]sc(N)n1 + [H]; 497.9
acetamido: CC(=O)Nc1csc(N)n1; CC(=O)Nc1[c]sc(N)n1 + [H]; 488.3
dimethylamino: CN(C)c1csc(N)n1; CN(C)c1[c]sc(N)n1 + [H]; 448.2
trifluoromethyl: Nc1nc(C(F)(F)F)cs1; Nc1nc(C(F)(F)F)[c]s1 + [H]; 502.7
chloro: Nc1nc(Cl)cs1; Nc1nc(Cl)[c]s1 + [H]; 503.2
carbamoyl: NC(=O)c1csc(N)n1; NC(=O)c1[c]sc(N)n1 + [H]; 505.2
H: Nc1nccs1; Nc1nc[c]s1 + [H]; 496.9
cyano: N#Cc1csc(N)n1; N#Cc1[c]sc(N)n1 + [H]; 502.3
bromo: Nc1nc(Br)cs1; Nc1nc(Br)[c]s1 + [H]; 502.6
mercapto: Nc1nc(S)cs1; Nc1nc(S)[c]s1 + [H]; 484.7
benzyl: Nc1nc(Cc2ccccc2)cs1; Nc1nc(Cc2ccccc2)[c]s1 + [H]; 496.6
methylsulfonyl: CS(=O)(=O)c1csc(N)n1; CS(=O)(=O)c1[c]sc(N)n1 + [H]; 507.0
vinyl: C=Cc1csc(N)n1; C=Cc1[c]sc(N)n1 + [H]; 496.7
fluoro: Nc1nc(F)cs1; Nc1nc(F)[c]s1 + [H]; 496.1
phenyl: Nc1nc(-c2ccccc2)cs1; Nc1nc(-c2ccccc2)[c]s1 + [H]; 493.6
nitro: Nc1nc([N+](=O)[O-])cs1; Nc1nc([N+](=O)[O-])[c]s1 + [H]; 506.4
methoxycarbonyl: COC(=O)c1csc(N)n1; COC(=O)c1[c]sc(N)n1 + [H]; 501.3
acetyl: CC(=O)c1csc(N)n1; CC(=O)c1[c]sc(N)n1 + [H]; 502.9
formyl: Nc1nc(C=O)cs1; Nc1nc(C=O)[c]s1 + [H]; 502.9
methyl: Cc1csc(N)n1; Cc1[c]sc(N)n1 + [H]; 496.2
aminomethyl: NCc1csc(N)n1; NCc1[c]sc(N)n1 + [H]; 496.6
ethyl: CCc1csc(N)n1; CCc1[c]sc(N)n1 + [H]; 496.2
isopropyl: CC(C)c1csc(N)n1; CC(C)c1[c]sc(N)n1 + [H]; 496.5
hydroxymethyl: Nc1nc(CO)cs1; Nc1nc(CO)[c]s1 + [H]; 498.0
methylthio: CSc1csc(N)n1; CSc1[c]sc(N)n1 + [H]; 480.8
hydroxy: Nc1nc(O)cs1; Nc1nc(O)[c]s1 + [H]; 477.1
amino: Nc1csc(N)n1; Nc1[c]sc(N)n1 + [H]; 457.6
carboxy: Nc1nc(C(=O)O)cs1; Nc1nc(C(=O)O)[c]s1 + [H]; 506.1

**Proton affinity**

substituent: molecule; product; proton affinity (kJ/mol)
4-(trifluoromethyl)phenyl: FC(F)(F)c1ccc(C2CCO2)cc1; FC(F)(F)c1ccc(C2CC[OH+]2)cc1; 825.7
4-nitrophenyl: O=[N+]([O-])c1ccc(C2CCO2)cc1; O=[N+]([O-])c1ccc(C2CC[OH+]2)cc1; 812.0
difluoromethyl: FC(F)C1CCO1; FC(F)C1CC[OH+]1; 793.6
cyanomethyl: N#CCC1CCO1; N#CCC1CC[OH+]1; 798.7
methylsulfonyl: CS(=O)(=O)C1CCO1; CS(=O)(=O)C1CC[OH+]1; 799.1
2-oxopropyl: CC(=O)CC1CCO1; CC(=O)CC1CC[OH+]1; 889.0
carboxy: O=C(O)C1CCO1; O=C(O)C1CC[OH+]1; 823.3
4-fluorophenyl: Fc1ccc(C2CCO2)cc1; Fc1ccc(C2CC[OH+]2)cc1; 843.4
formyl: O=CC1CCO1; O=CC1CC[OH+]1; 823.3
chloro: ClC1CCO1; ClC1CC[OH+]1; 780.9
2-hydroxyethyl: OCCC1CCO1; OCCC1CC[OH+]1; 889.6
hydroxymethyl: OCC1CCO1; OCC1CC[OH+]1; 847.4
ethynyl: C#CC1CCO1; C#CC1CC[OH+]1; 819.1
trifluoromethyl: FC(F)(F)C1CCO1; FC(F)(F)C1CC[OH+]1; 763.8
4-methylphenyl: Cc1ccc(C2CCO2)cc1; Cc1ccc(C2CC[OH+]2)cc1; 863.2
cyclopropyl: C1CC(C2CC2)O1; C1CC(C2CC2)[OH+]1; 851.6
4-pyridyl: c1cc(C2CCO2)ccn1; c1cc(C2CC[OH+]2)ccn1; 820.6
4-cyanophenyl: N#Cc1ccc(C2CCO2)cc1; N#Cc1ccc(C2CC[OH+]2)cc1; 815.6
4-chlorophenyl: Clc1ccc(C2CCO2)cc1; Clc1ccc(C2CC[OH+]2)cc1; 841.4
benzyl: c1ccc(CC2CCO2)cc1; c1ccc(CC2CC[OH+]2)cc1; 864.6
dimethylphosphino: CP(C)C1CCO1; CP(C)C1CC[OH+]1; 840.1
H: C1COC1; C1C[OH+]C1; 816.9
isopropyl: CC(C)C1CCO1; CC(C)C1CC[OH+]1; 844.2
trifluoromethoxy: FC(F)(F)OC1CCO1; FC(F)(F)OC1CC[OH+]1; 783.4
trimethylsilyl: C[Si](C)(C)C1CCO1; C[Si](C)(C)C1CC[OH+]1; 856.7
silyl: [SiH3]C1CCO1; [SiH3]C1CC[OH+]1; 827.3
propynyl: CC#CC1CCO1; CC#CC1CC[OH+]1; 843.2
methoxymethyl: COCC1CCO1; COCC1CC[OH+]1; 866.0
nitro: O=[N+]([O-])C1CCO1; O=[N+]([O-])C1CC[OH+]1; 761.4
cyano: N#CC1CCO1; N#CC1CC[OH+]1; 754.9
vinyl: C=CC1CCO1; C=CC1CC[OH+]1; 832.4
isopropenyl: C=C(C)C1CCO1; C=C(C)C1CC[OH+]1; 836.4
dihydroxyboryl: OB(O)C1CCO1; OB(O)C1CC[OH+]1; 848.9
acetyl: CC(=O)C1CCO1; CC(=O)C1CC[OH+]1; 848.0
acetoxy: CC(=O)OC1CCO1; CC(=O)OC1CC[OH+]1; 832.6
phenyl: c1ccc(C2CCO2)cc1; c1ccc(C2CC[OH+]2)cc1; 850.9
methoxycarbonyl: COC(=O)C1CCO1; COC(=O)C1CC[OH+]1; 850.4
methyl: CC1CCO1; CC1CC[OH+]1; 835.4
cyclobutyl: C1CC(C2CCO2)C1; C1CC(C2CC[OH+]2)C1; 845.4
fluoromethyl: FCC1CCO1; FCC1CC[OH+]1; 818.1